Conformers, computed (isolated molecules, atoms numbered as in the SMILES, hydrogens last, machine-learned potential, ±0.1 kcal/mol)

**C[S@@](=O)CC(=O)OCCl**

conformer: shape, ΔE (kcal/mol)
1: C1-S2-C4-C5 -70°; S2-C4-C5-O6 80°; C4-C5-O7-C8 175°; C5-O7-C8-Cl9 86°, 0.00
2: C1-S2-C4-C5 67°; S2-C4-C5-O6 -94°; C4-C5-O7-C8 -173°; C5-O7-C8-Cl9 82°, 0.42
3: C1-S2-C4-C5 72°; S2-C4-C5-O6 -10°; C4-C5-O7-C8 176°; C5-O7-C8-Cl9 -82°, 0.98
4: C1-S2-C4-C5 -169°; S2-C4-C5-O6 129°; C4-C5-O7-C8 180°; C5-O7-C8-Cl9 86°, 1.46

**C[C@@]1([Si](C)(C)C)CC[C@@H]2NCCC[C@@H]2[C@@H]1NO**

1: C1-C2-Si3-C4 160°; C14-C15-N16-O17 91°; C15-N16-O17-H45 115°; hydrogen bond N16-H···N10 2.12 Å, 0.00
2: C1-C2-Si3-C4 166°; C14-C15-N16-O17 -56°; C15-N16-O17-H45 50°; hydrogen bond O17-H···N10 1.78 Å, 2.01
3: C1-C2-Si3-C4 178°; C14-C15-N16-O17 70°; C15-N16-O17-H45 -123°; C1 on C2 equatorial; Si3 on C2 axial; N10 on C9 equatorial; C13 on C14 axial; N16 on C15 equatorial; C8 on C9 axial; C15 on C14 equatorial, 2.92
4: C1-C2-Si3-C4 36°; C14-C15-N16-O17 78°; C15-N16-O17-H45 124°; hydrogen bond N16-H···N10 2.10 Å, 3.13
5: C1-C2-Si3-C4 -71°; C14-C15-N16-O17 -85°; C15-N16-O17-H45 66°; hydrogen bond O17-H···N10 1.77 Å, 4.31

**C[C@@]1([Si](C)(C)C)CC[C@@H]2NCCC[C@@H]2[C@H]1NO**

1: C1-C2-Si3-C4 -166°; C14-C15-N16-O17 49°; C15-N16-O17-H45 124°, 0.00
2: C1-C2-Si3-C4 28°; C14-C15-N16-O17 -139°; C15-N16-O17-H45 -122°; C1 on C2 equatorial; Si3 on C2 axial; N10 on C9 equatorial; C13 on C14 axial; N16 on C15 axial; C8 on C9 axial; C15 on C14 equatorial, 1.94
3: C1-C2-Si3-C4 -47°; C14-C15-N16-O17 51°; C15-N16-O17-H45 124°, 2.64
4: C1-C2-Si3-C4 -68°; C14-C15-N16-O17 42°; C15-N16-O17-H45 121°, 3.26
5: C1-C2-Si3-C4 -74°; C14-C15-N16-O17 -79°; C15-N16-O17-H45 -125°, 3.51

**C[C@@]1([Si](C)(C)C)CC[C@@H]2NCCC[C@H]2[C@@H]1NO**

1: C1-C2-Si3-C4 80°; C14-C15-N16-O17 -68°; C15-N16-O17-H45 121°, 0.00
2: C1-C2-Si3-C4 80°; C14-C15-N16-O17 -67°; C15-N16-O17-H45 121°, 0.06
3: C1-C2-Si3-C4 -161°; C14-C15-N16-O17 152°; C15-N16-O17-H45 124°, 0.06
4: C1-C2-Si3-C4 -64°; C14-C15-N16-O17 85°; C15-N16-O17-H45 121°, 0.44
5: C1-C2-Si3-C4 -69°; C14-C15-N16-O17 53°; C15-N16-O17-H45 124°, 0.69